Relaxed molecules: computed positions (Å); atoms in the order of the SMILES, hydrogens last

OC/C=C(\O)CC(F)(F)F

{"atoms": ["O", "C", "C", "C", "O", "C", "C", "F", "F", "F", "H", "H", "H", "H", "H", "H", "H"],
 "positions": [[0.66, 2.45, -0.98], [1.3, 1.95, 0.2], [0.88, 0.56, 0.54], [-0.38, 0.11, 0.37], [-1.39, 0.86, -0.14], [-0.81, -1.28, 0.71], [-0.81, -2.21, -0.48], [0.42, -2.37, -0.98], [-1.25, -3.43, -0.12], [-1.58, -1.78, -1.48], [0.94, 1.91, -1.72], [1.01, 2.66, 0.99], [2.38, 2.01, 0.09], [1.61, -0.12, 0.95], [-1.0, 1.66, -0.51], [-0.16, -1.72, 1.45], [-1.83, -1.26, 1.1]]}

Bonds of each atom but hydrogen, with their lengths:
O1: C2 1.43, H11 0.96
C2: O1 1.43, C3 1.49, H12 1.10, H13 1.09
C3: C2 1.49, C4 1.35, H14 1.08
C4: C3 1.35, O5 1.36, C6 1.49
O5: C4 1.36, H15 0.96
C6: C4 1.49, C7 1.51, H16 1.08, H17 1.09
C7: C6 1.51, F8 1.34, F9 1.35, F10 1.33
F8: C7 1.34
F9: C7 1.35
F10: C7 1.33

Double bond: C3=C4

N[C@H](CO)[N+](=O)[O-]

{"atoms": ["N", "C", "C", "O", "N", "O", "O", "H", "H", "H", "H", "H", "H"],
 "positions": [[0.61, -0.73, 1.08], [0.36, 0.27, 0.1], [-1.14, 0.37, -0.17], [-1.81, 0.75, 1.0], [1.02, -0.01, -1.25], [1.3, -1.17, -1.52], [1.18, 0.95, -1.99], [1.56, -0.7, 1.42], [0.44, -1.65, 0.7], [0.76, 1.23, 0.41], [-1.49, -0.6, -0.55], [-1.33, 1.13, -0.93], [-1.49, 0.17, 1.7]]}

Bonds of each atom but hydrogen, with their lengths:
N1: C2 1.42, H8 1.01, H9 1.01
C2: N1 1.42, C3 1.53, N5 1.53, H10 1.09
C3: C2 1.53, O4 1.40, H11 1.10, H12 1.09
O4: C3 1.40, H13 0.96
N5: C2 1.53, O6 1.22, O7 1.22
O6: N5 1.22
O7: N5 1.22

Double bond: N5=O6

CC(C)C(=C=O)Cc1cccs1

{"atoms": ["C", "C", "C", "C", "C", "O", "C", "C", "C", "C", "C", "S", "H", "H", "H", "H", "H", "H", "H", "H", "H", "H", "H", "H"],
 "positions": [[-1.08, 0.82, 2.46], [-0.9, 0.58, 0.97], [-2.03, 1.23, 0.18], [0.45, 1.07, 0.47], [1.29, 1.65, 1.3], [2.05, 2.16, 2.03], [0.86, 0.9, -0.97], [0.92, -0.55, -1.38], [1.31, -1.63, -0.63], [1.27, -2.85, -1.36], [0.84, -2.68, -2.64], [0.49, -1.03, -2.97], [-1.07, 1.89, 2.68], [-2.03, 0.42, 2.8], [-0.29, 0.35, 3.04], [-0.93, -0.5, 0.79], [-3.0, 0.85, 0.52], [-1.96, 1.01, -0.89], [-2.02, 2.31, 0.31], [1.84, 1.36, -1.13], [0.16, 1.43, -1.62], [1.61, -1.54, 0.4], [1.54, -3.81, -0.95], [0.71, -3.42, -3.41]]}

Bonds of each atom but hydrogen, with their lengths:
C1: C2 1.52, H13 1.09, H14 1.09, H15 1.09
C2: C1 1.52, C3 1.52, C4 1.52, H16 1.10
C3: C2 1.52, H17 1.10, H18 1.09, H19 1.09
C4: C2 1.52, C5 1.32, C7 1.51
C5: C4 1.32, O6 1.17
O6: C5 1.17
C7: C4 1.51, C8 1.51, H20 1.09, H21 1.09
C8: C7 1.51, C9 1.37, S12 1.72
C9: C8 1.37, C10 1.42, H22 1.08
C10: C9 1.42, C11 1.36, H23 1.08
C11: C10 1.36, S12 1.72, H24 1.08
S12: C8 1.72, C11 1.72

Double bonds: C4=C5, C5=O6
Aromatic bonds: C8:C9, C8:S12, C9:C10, C10:C11, C11:S12

S/C=C/C=C/C1CC1

{"atoms": ["S", "C", "C", "C", "C", "C", "C", "C", "H", "H", "H", "H", "H", "H", "H", "H", "H", "H"],
 "positions": [[-4.03, 1.42, 2.0], [-2.57, 1.3, 1.04], [-1.55, 0.44, 1.22], [-0.39, 0.42, 0.36], [0.64, -0.43, 0.52], [1.83, -0.51, -0.35], [1.82, -1.44, -1.54], [1.83, 0.05, -1.74], [-3.74, 0.43, 2.85], [-2.55, 2.02, 0.24], [-1.59, -0.28, 2.03], [-0.36, 1.15, -0.44], [0.59, -1.14, 1.34], [2.77, -0.47, 0.18], [0.9, -1.96, -1.75], [2.72, -1.99, -1.76], [2.74, 0.51, -2.1], [0.92, 0.5, -2.11]]}

Bonds of each atom but hydrogen, with their lengths:
S1: C2 1.75, H9 1.34
C2: S1 1.75, C3 1.35, H10 1.08
C3: C2 1.35, C4 1.44, H11 1.08
C4: C3 1.44, C5 1.34, H12 1.08
C5: C4 1.34, C6 1.48, H13 1.09
C6: C5 1.48, C7 1.51, C8 1.50, H14 1.08
C7: C6 1.51, C8 1.50, H15 1.08, H16 1.08
C8: C6 1.50, C7 1.50, H17 1.08, H18 1.08

Double bonds: C2=C3, C4=C5

CO[C@H]1CCC1=O

{"atoms": ["C", "O", "C", "C", "C", "C", "O", "H", "H", "H", "H", "H", "H", "H", "H"],
 "positions": [[-1.74, 1.61, 0.12], [-0.34, 1.41, 0.0], [-0.03, 0.11, -0.37], [1.47, -0.2, -0.53], [1.28, -1.56, 0.2], [-0.05, -1.0, 0.71], [-0.73, -1.2, 1.67], [-1.89, 2.64, 0.41], [-2.17, 0.95, 0.88], [-2.24, 1.43, -0.84], [-0.6, -0.21, -1.25], [2.06, 0.49, 0.06], [1.85, -0.24, -1.55], [2.0, -1.84, 0.96], [1.12, -2.39, -0.48]]}

Bonds of each atom but hydrogen, with their lengths:
C1: O2 1.42, H8 1.08, H9 1.09, H10 1.10
O2: C1 1.42, C3 1.39
C3: O2 1.39, C4 1.54, C6 1.55, H11 1.10
C4: C3 1.54, C5 1.56, H12 1.08, H13 1.09
C5: C4 1.56, C6 1.53, H14 1.08, H15 1.08
C6: C3 1.55, C5 1.53, O7 1.19
O7: C6 1.19

Double bond: C6=O7

C=C/C(CS)=N\C

{"atoms": ["C", "C", "C", "C", "S", "N", "C", "H", "H", "H", "H", "H", "H", "H", "H", "H"],
 "positions": [[1.82, 1.26, -0.29], [0.75, 0.82, 0.37], [-0.32, -0.01, -0.21], [-0.27, -0.36, -1.67], [0.89, -1.73, -2.01], [-1.32, -0.47, 0.44], [-1.43, -0.21, 1.87], [2.57, 1.86, 0.2], [2.0, 1.02, -1.33], [0.65, 1.08, 1.42], [0.09, 0.47, -2.28], [-1.26, -0.64, -1.99], [0.24, -2.63, -1.25], [-0.57, -0.58, 2.42], [-2.32, -0.71, 2.24], [-1.54, 0.86, 2.07]]}

Bonds of each atom but hydrogen, with their lengths:
C1: C2 1.33, H8 1.08, H9 1.08
C2: C1 1.33, C3 1.47, H10 1.09
C3: C2 1.47, C4 1.50, N6 1.28
C4: C3 1.50, S5 1.83, H11 1.09, H12 1.08
S5: C4 1.83, H13 1.35
N6: C3 1.28, C7 1.46
C7: N6 1.46, H14 1.09, H15 1.09, H16 1.09

Double bonds: C1=C2, C3=N6